Computed proton affinities (gas phase, 298.15 K, ±1.8 kJ/mol)

**CNC(=O)CN**

ion formed: atom; proton affinity (kJ/mol)
- CNC(=O)C[NH3+]: N; 925
- CNC(=[OH+])CN: O; 923

**CNC(=O)COC**

- CNC(=[OH+])COC: O; 900